# Calculated reaction energies (isolated molecules, 298.15 K, ±0.03 eV)

reaction	type	heat of reaction (eV)	Gibbs energy of reaction (eV)
FC(F)(F)c1ccc(CN=Cc2ccco2)cc1 + ClCl ⇌ FC(F)(F)c1ccc(CN=Cc2cc(Cl)co2)cc1 + Cl	chlorination of the aromatic ring	-1.108	-1.076
FC(F)(F)c1ccc(CN=Cc2ccco2)cc1 + ClCl ⇌ FC(F)(F)c1ccc(C(Cl)N=Cc2ccco2)cc1 + Cl	chlorination of a saturated carbon	-1.283	-1.258
O=Cc1cc([N+](=O)[O-])no1 + C ⇌ C=O + Cc1cc([N+](=O)[O-])no1	exchange of groups with methane	0.154	0.085
O=Cc1cc([N+](=O)[O-])no1 + O[N+](=O)[O-] ⇌ O=Cc1onc([N+](=O)[O-])c1[N+](=O)[O-] + O	nitration of the aromatic ring with nitric acid	-0.557	-0.509
OB(O)C1CCSC1 + OO ⇌ O=S1CCC(B(O)O)C1 + O	oxidation of the sulfur atom with hydrogen peroxide	-2.270	-2.190
OB(O)C1CCSC1 + ClCl ⇌ OB(O)C1CSCC1Cl + Cl	chlorination of a saturated carbon	-1.280	-1.229
CC(=O)CCC(=NO)C1CO1 + ClCl ⇌ CC(=O)CCC(=NO)C1(Cl)CO1 + Cl	chlorination of a saturated carbon	-1.242	-1.224
CC(=O)CCC(=NO)C1CO1 + O ⇌ CC(=O)CCC(=NO)C(O)CO	opening of the epoxide with water	-1.011	-0.538